## Electron affinities of radicals (calculated, gas phase, 298.15 K, machine-learned potential, ±2 kJ/mol)

| radical | anion | electron affinity (kJ/mol) |
| --- | --- | --- |
| CN(C)C1CCC[C](C#N)N1 | CN(C)C1CCC[C-](C#N)N1 | 95 |
| CN(C)C1CCCC(C#N)[N]1 | CN(C)C1CCCC(C#N)[N-]1 | 168 |